## Conformers, calculated (gas phase, atoms numbered as in the SMILES, hydrogens last, from a machine-learned potential, ±0.004 eV)

### CCOc1cccc(N(C)c2nc[nH]n2)c1

conformer,shape,ΔE (eV)
1,C1-C2-O3-C4 179°; C2-O3-C4-C5 -179°; C7-C8-N9-C10 -22°; C8-N9-C11-N12 18°,0.000
2,C1-C2-O3-C4 -179°; C2-O3-C4-C5 -1°; C7-C8-N9-C10 -158°; C8-N9-C11-N12 173°,0.022
3,C1-C2-O3-C4 180°; C2-O3-C4-C5 0°; C7-C8-N9-C10 -19°; C8-N9-C11-N12 -172°,0.028
4,C1-C2-O3-C4 180°; C2-O3-C4-C5 -179°; C7-C8-N9-C10 -156°; C8-N9-C11-N12 173°,0.038
5,C1-C2-O3-C4 176°; C2-O3-C4-C5 -176°; C7-C8-N9-C10 -51°; C8-N9-C11-N12 -23°,0.042

### C=CCS/C=C\C(F)F

conformer,shape,ΔE (eV)
1,C1-C2-C3-S4 -117°; C2-C3-S4-C5 65°; C3-S4-C5-C6 156°; C5-C6-C7-F8 106°,0.000
2,C1-C2-C3-S4 119°; C2-C3-S4-C5 -62°; C3-S4-C5-C6 158°; C5-C6-C7-F8 -138°,0.013
3,C1-C2-C3-S4 -117°; C2-C3-S4-C5 64°; C3-S4-C5-C6 -178°; C5-C6-C7-F8 127°,0.016
4,C1-C2-C3-S4 -118°; C2-C3-S4-C5 -73°; C3-S4-C5-C6 149°; C5-C6-C7-F8 102°,0.053
5,C1-C2-C3-S4 -3°; C2-C3-S4-C5 -70°; C3-S4-C5-C6 -179°; C5-C6-C7-F8 120°,0.063